Tautomers (computed, isolated molecules, 298.15 K, ±0.2 to 0.7 kcal/mol)

tautomer A,tautomer B,ΔH (A to B) (kcal/mol),ΔG (A to B) (kcal/mol),B at equilibrium (%)
N=CNO,NC=NO,-9.9,-10.2,>99
NCN=O,NC=NO,-21.9,-21.5,>99
OCC1CC(C2CC2)CC=C1O,O=C1CCC(C2CC2)CC1CO,-11.2,-11.2,>99
OCC1=C(O)CCC(C2CC2)C1,O=C1CCC(C2CC2)CC1CO,-9.5,-9.3,>99
C=C(O)Oc1oc(Cl)cc1-c1ccccc1,CC(=O)Oc1oc(Cl)cc1-c1ccccc1,-24.1,-24.5,>99
N#Cc1ccc(C(O)C=CC=C(O)O)cc1,N#Cc1ccc(C(O)C=CCC(=O)O)cc1,-20.0,-19.0,>99
CS(=O)(=O)C=NC(=O)C=C1C=CNC=C1,CS(=O)(=O)C=NC(=O)Cc1ccncc1,-8.9,-8.6,>99
CS(=O)(=O)C=NC(O)=Cc1ccncc1,CS(=O)(=O)C=NC(=O)Cc1ccncc1,-8.7,-8.6,>99
CC(O)=NC(C)(N)O,CC(=O)NC(C)(N)O,-10.4,-11.0,>99
C=C(O)NC(C)(N)O,CC(=O)NC(C)(N)O,-26.9,-27.7,>99
COCNC(O)=C(N)N(C)C,COCNC(=O)C(N)N(C)C,-26.4,-25.8,>99
COCN=C(O)C(N)N(C)C,COCNC(=O)C(N)N(C)C,-13.0,-13.2,>99
COCNC(O)C(=N)N(C)C,COCNC(=O)C(N)N(C)C,-14.0,-14.3,>99
C=C(O)OC=C(O)CN,CC(=O)OCC(=O)CN,-35.5,-36.6,>99
CC(=O)OCC(O)=CN,CC(=O)OCC(=O)CN,-6.6,-6.8,>99
C=C(O)OCC(O)=CN,CC(=O)OCC(=O)CN,-31.9,-32.5,>99
CC(=O)OCC(O)C=N,CC(=O)OCC(=O)CN,-5.4,-6.4,>99